Conformers of CN(CC(F)(F)F)C(=O)CCN (computed, gas phase, atoms numbered as in the SMILES, hydrogens last, ±0.004 eV)

conformer	shape	energy above the lowest (eV)
1	C1-N2-C3-C4 75°; N2-C3-C4-F5 57°; C1-N2-C8-O9 -176°; N2-C8-C10-C11 -179°; C8-C10-C11-N12 -68°; hydrogen bond N12-H···O9 2.30 Å	0.000
2	C1-N2-C3-C4 75°; N2-C3-C4-F5 178°; C1-N2-C8-O9 -178°; N2-C8-C10-C11 -173°; C8-C10-C11-N12 66°	0.004
3	C1-N2-C3-C4 77°; N2-C3-C4-F5 -62°; C1-N2-C8-O9 1°; N2-C8-C10-C11 180°; C8-C10-C11-N12 -67°	0.034
4	C1-N2-C3-C4 75°; N2-C3-C4-F5 57°; C1-N2-C8-O9 -179°; N2-C8-C10-C11 -173°; C8-C10-C11-N12 64°	0.037
5	C1-N2-C3-C4 74°; N2-C3-C4-F5 177°; C1-N2-C8-O9 -176°; N2-C8-C10-C11 -179°; C8-C10-C11-N12 -66°	0.045